# Bond dissociation enthalpies of CC(=O)Nc1ccc2ccc(C)nc2c1 (computed, isolated molecules, 298.15 K, machine-learned potential, ±0.03 eV)

| bond | radicals formed | bond dissociation enthalpy (eV) |
| --- | --- | --- |
| C-C | [CH3] (methyl radical) + Cc1ccc2ccc(N[C]=O)cc2n1 | 3.813 |
| C-N | C[C]=O (acetyl radical) + Cc1ccc2ccc([NH])cc2n1 | 3.573 |
| C-N | CC([NH])=O + Cc1ccc2cc[c]cc2n1 | 4.770 |
| C-C | CC(=O)Nc1ccc2cc[c]nc2c1 + [CH3] (methyl radical) | 4.296 |
| C-H | [CH2]C(=O)Nc1ccc2ccc(C)nc2c1 + [H] (hydrogen atom) | 4.244 |
| N-H | CC(=O)[N]c1ccc2ccc(C)nc2c1 + [H] (hydrogen atom) | 4.166 |
| C-H | CC(=O)Nc1[c]cc2ccc(C)nc2c1 + [H] (hydrogen atom) | 4.918 |
| C-H | CC(=O)Nc1c[c]c2ccc(C)nc2c1 + [H] (hydrogen atom) | 4.891 |
| C-H | CC(=O)Nc1ccc2[c]cc(C)nc2c1 + [H] (hydrogen atom) | 4.870 |
| C-H | CC(=O)Nc1ccc2c[c]c(C)nc2c1 + [H] (hydrogen atom) | 4.893 |
| C-H | [CH2]c1ccc2ccc(NC(C)=O)cc2n1 + [H] (hydrogen atom) | 3.936 |
| C-H | CC(=O)Nc1[c]c2nc(C)ccc2cc1 + [H] (hydrogen atom) | 5.003 |